Computed isomers (gas phase, 298.15 K)

**C11H22O2S (±0.03 eV)**

isomer,ΔH relative to the lowest isomer listed (eV)
CC[C@@H]1[C@H](C)CCCC[C@H]1S(C)(=O)=O,0.479
CC(C)(C)[C@H]1CC[C@H](S(C)(=O)=O)CC1,0.106
CC(C)(C)[C@@H]1CCC[C@H](S(C)(=O)=O)C1,0.093
COC(=O)CC[C@@H](CC(C)(C)C)SC,0.000

**C8H7F3N4O3 (±0.03 eV)**

isomer,ΔH relative to the lowest isomer listed (eV)
CO/C(C)=C(/C=O)C(=O)n1nnc(C(F)(F)F)n1,1.201
O=C(OC(F)(F)F)[C@@H]1C[C@H](/N=C/n2cncn2)O1,0.000
CO[C@@H](Cc1cnon1)c1onnc1C(F)(F)F,3.167
CC#Cc1nn(/C(=N/O)NO)cc1OC(F)(F)F,3.953

**C12H18O (±0.01 eV)**

isomer,ΔH relative to the lowest isomer listed (eV)
C=C[C@@H]1CC[C@]2(C(C)=O)CCC[C@H]12,0.068
C=C[C@@H]1CC[C@@]2(C(C)=O)CCC[C@H]12,0.636
C=C[C@@H]1CC[C@@]2(C(C)=O)CCC[C@@H]12,0.000
C=C[C@@H]1CC[C@]2(C(C)=O)CCC[C@@H]12,0.538

**C14H17N (±0.011 eV)**

isomer,ΔH relative to the lowest isomer listed (eV)
N#C[C@@H]1CCCC[C@H]1Cc1ccccc1,0.037
N#C[C@@H]1CCCC[C@@H]1Cc1ccccc1,0.000

**C9H10O3 (±0.01 eV)**

isomer,ΔH relative to the lowest isomer listed (eV)
O=C(O)C/C=C\Cc1ccco1,0.023
O=C(O)C/C=C/Cc1ccco1,0.000

**C9H7NO (±0.02 eV)**

isomer,ΔH relative to the lowest isomer listed (eV)
C#Cc1cccc(C(N)=O)c1,0.000
N#CC1=C[C@@H](c2ccco2)C1,1.342

**C15H21F3N2O2 (±0.04 eV)**

isomer,ΔH relative to the lowest isomer listed (eV)
C[C@@H]1N[C@]2(C)CCCC[C@@H]2C[C@@]1(C#N)CC(=O)OC(F)(F)F,0.000
CCO[C@@H]1C[C@@H](Cc2onc3c2CC3)[C@H](C(F)(F)F)CCN1,3.927

**C14H16F2N4S (±0.013 eV)**

isomer,ΔH relative to the lowest isomer listed (eV)
CS[C@@H](Cc1c(F)ncc2c(C/C=C\F)cncc12)NN,0.000
CS[C@@H](Cc1c(F)ncc2c(C/C=C/F)cncc12)NN,0.075